Computed positions (Å), relaxed positions (Å), forces (kcal/mol/Å, ±0.2) and work on the way back, half of force times distance (kcal/mol), a distorted molecule. Atoms in the order of the SMILES, hydrogens last

C=CCCC(=O)/C=C/c1ccncc1

atom	x (Å)	y (Å)	z (Å)	x0 (Å)	y0 (Å)	z0 (Å)	Fx (kcal/mol/Å)	Fy (kcal/mol/Å)	Fz (kcal/mol/Å)	work (kcal/mol)
C1	1.179	-1.129	-4.968	1.179	-1.129	-4.968	0.7	-2.4	2.1	0.0
C2	0.384	-1.252	-3.906	0.384	-1.252	-3.906	-0.4	5.2	9.2	0.0
C3	0.574	-2.282	-2.835	0.574	-2.282	-2.835	-39.9	-40.2	-35.5	0.0
C4	0.639	-1.871	-1.457	0.893	-1.664	-1.480	158.5	122.6	17.0	32.6
C5	-0.264	-0.921	-0.854	-0.264	-0.921	-0.854	-42.1	-25.8	10.8	0.0
O6	-1.373	-0.907	-1.349	-1.373	-0.907	-1.349	-26.8	26.0	-5.5	0.0
C7	0.036	-0.220	0.423	0.036	-0.220	0.423	9.9	0.7	-4.9	0.0
C8	-0.910	0.490	1.052	-0.910	0.490	1.052	-0.7	-0.9	-2.7	0.0
C9	-0.744	1.223	2.307	-0.744	1.223	2.307	0.4	-0.4	0.6	0.0
C10	-1.744	2.096	2.733	-1.744	2.096	2.733	-0.3	-0.5	-0.8	0.0
C11	-1.579	2.797	3.921	-1.579	2.797	3.921	0.2	0.2	0.4	0.0
N12	-0.506	2.684	4.705	-0.506	2.684	4.705	0.1	-0.2	-0.3	0.0
C13	0.448	1.839	4.297	0.448	1.839	4.297	0.0	0.5	0.8	0.0
C14	0.379	1.098	3.128	0.379	1.098	3.128	0.4	-0.7	-0.8	0.0
H15	2.020	-1.795	-5.121	2.020	-1.795	-5.121	0.2	0.3	0.1	0.0
H16	1.008	-0.366	-5.713	1.008	-0.366	-5.713	-0.6	-0.4	-0.1	0.0
H17	-0.453	-0.576	-3.779	-0.453	-0.576	-3.779	-0.1	0.1	-0.1	0.0
H18	1.384	-2.955	-3.121	1.384	-2.955	-3.121	0.0	1.9	6.4	0.0
H19	-0.336	-2.877	-2.737	-0.336	-2.877	-2.737	-8.1	-13.1	-26.4	0.0
H20	1.196	-2.434	-0.762	1.196	-2.434	-0.762	2.9	-32.0	18.9	0.0
H21	1.740	-0.975	-1.554	1.740	-0.975	-1.554	-54.2	-41.4	10.9	0.0
H22	1.044	-0.298	0.811	1.044	-0.298	0.811	0.0	-0.2	0.0	0.0
H23	-1.886	0.538	0.581	-1.886	0.538	0.581	0.0	0.2	-0.3	0.0
H24	-2.641	2.230	2.142	-2.641	2.230	2.142	0.3	0.0	0.2	0.0
H25	-2.346	3.482	4.260	-2.346	3.482	4.260	0.0	-0.1	-0.1	0.0
H26	1.310	1.751	4.944	1.310	1.751	4.944	-0.2	0.0	-0.1	0.0
H27	1.186	0.425	2.874	1.186	0.425	2.874	-0.3	0.5	0.3	0.0

Sum of the work: 32.6 kcal/mol. Energy above the relaxed shape: 41.9 kcal/mol